Enthalpies of homolysis, computed (gas phase, 298.15 K, machine-learned potential, ±0.5 kcal/mol):

**O=Cc1ccccc1Cc1ccccc1**

{"bond": "C-H", "radicals_formed": "O=Cc1ccccc1[CH]c1ccccc1 + [H] (hydrogen atom)", "enthalpy_of_homolysis_kcal_per_mol": 83.4}
{"bond": "C-H", "radicals_formed": "O=[C]c1ccccc1Cc1ccccc1 + [H] (hydrogen atom)", "enthalpy_of_homolysis_kcal_per_mol": 90.0}
{"bond": "C-C", "radicals_formed": "[CH2]c1ccccc1C=O + [c]1ccccc1 (phenyl radical)", "enthalpy_of_homolysis_kcal_per_mol": 90.0}
{"bond": "C-C", "radicals_formed": "O=Cc1[c]cccc1 + [CH2]c1ccccc1 (benzyl radical)", "enthalpy_of_homolysis_kcal_per_mol": 90.3}
{"bond": "C-C", "radicals_formed": "[CH]=O (formyl radical) + [c]1ccccc1Cc1ccccc1", "enthalpy_of_homolysis_kcal_per_mol": 98.1}
{"bond": "C-H", "radicals_formed": "O=Cc1cc[c]cc1Cc1ccccc1 + [H] (hydrogen atom)", "enthalpy_of_homolysis_kcal_per_mol": 112.4}
{"bond": "C-H", "radicals_formed": "O=Cc1ccccc1Cc1c[c]ccc1 + [H] (hydrogen atom)", "enthalpy_of_homolysis_kcal_per_mol": 112.5}
{"bond": "C-H", "radicals_formed": "O=Cc1ccccc1Cc1[c]cccc1 + [H] (hydrogen atom)", "enthalpy_of_homolysis_kcal_per_mol": 112.7}
{"bond": "C-H", "radicals_formed": "O=Cc1ccc[c]c1Cc1ccccc1 + [H] (hydrogen atom)", "enthalpy_of_homolysis_kcal_per_mol": 112.7}
{"bond": "C-H", "radicals_formed": "O=Cc1ccccc1Cc1cc[c]cc1 + [H] (hydrogen atom)", "enthalpy_of_homolysis_kcal_per_mol": 112.8}
{"bond": "C-H", "radicals_formed": "O=Cc1[c]cccc1Cc1ccccc1 + [H] (hydrogen atom)", "enthalpy_of_homolysis_kcal_per_mol": 112.9}
{"bond": "C-H", "radicals_formed": "O=Cc1c[c]ccc1Cc1ccccc1 + [H] (hydrogen atom)", "enthalpy_of_homolysis_kcal_per_mol": 113.3}

**O=[N+]([O-])c1ccccc1C1CC1**

{"bond": "C-N", "radicals_formed": "O=[N+][O-] + [c]1ccccc1C1CC1", "enthalpy_of_homolysis_kcal_per_mol": 70.2}
{"bond": "C-H", "radicals_formed": "O=[N+]([O-])c1ccccc1[C]1CC1 + [H] (hydrogen atom)", "enthalpy_of_homolysis_kcal_per_mol": 97.6}
{"bond": "C-H", "radicals_formed": "O=[N+]([O-])c1ccccc1C1[CH]C1 + [H] (hydrogen atom)", "enthalpy_of_homolysis_kcal_per_mol": 109.5}
{"bond": "C-C", "radicals_formed": "O=[N+]([O-])c1[c]cccc1 + [CH]1CC1", "enthalpy_of_homolysis_kcal_per_mol": 112.6}
{"bond": "C-H", "radicals_formed": "O=[N+]([O-])c1cc[c]cc1C1CC1 + [H] (hydrogen atom)", "enthalpy_of_homolysis_kcal_per_mol": 113.1}
{"bond": "C-H", "radicals_formed": "O=[N+]([O-])c1ccc[c]c1C1CC1 + [H] (hydrogen atom)", "enthalpy_of_homolysis_kcal_per_mol": 113.3}
{"bond": "C-H", "radicals_formed": "O=[N+]([O-])c1c[c]ccc1C1CC1 + [H] (hydrogen atom)", "enthalpy_of_homolysis_kcal_per_mol": 113.7}
{"bond": "C-H", "radicals_formed": "O=[N+]([O-])c1[c]cccc1C1CC1 + [H] (hydrogen atom)", "enthalpy_of_homolysis_kcal_per_mol": 115.3}

**O=[N+]([O-])c1ccccc1F**

{"bond": "C-N", "radicals_formed": "O=[N+][O-] + Fc1[c]cccc1", "enthalpy_of_homolysis_kcal_per_mol": 68.7}
{"bond": "C-H", "radicals_formed": "O=[N+]([O-])c1cc[c]cc1F + [H] (hydrogen atom)", "enthalpy_of_homolysis_kcal_per_mol": 113.6}
{"bond": "C-H", "radicals_formed": "O=[N+]([O-])c1c[c]ccc1F + [H] (hydrogen atom)", "enthalpy_of_homolysis_kcal_per_mol": 114.4}
{"bond": "C-H", "radicals_formed": "O=[N+]([O-])c1[c]cccc1F + [H] (hydrogen atom)", "enthalpy_of_homolysis_kcal_per_mol": 115.6}
{"bond": "C-H", "radicals_formed": "O=[N+]([O-])c1ccc[c]c1F + [H] (hydrogen atom)", "enthalpy_of_homolysis_kcal_per_mol": 115.7}
{"bond": "C-F", "radicals_formed": "O=[N+]([O-])c1[c]cccc1 + [F] (fluorine atom)", "enthalpy_of_homolysis_kcal_per_mol": 122.1}

**O=[N+]([O-])c1ccccc1O**

{"bond": "C-N", "radicals_formed": "O=[N+][O-] + Oc1[c]cccc1", "enthalpy_of_homolysis_kcal_per_mol": 77.4}
{"bond": "O-H", "radicals_formed": "[O]c1ccccc1[N+](=O)[O-] + [H] (hydrogen atom)", "enthalpy_of_homolysis_kcal_per_mol": 98.5}
{"bond": "C-H", "radicals_formed": "O=[N+]([O-])c1cc[c]cc1O + [H] (hydrogen atom)", "enthalpy_of_homolysis_kcal_per_mol": 113.1}
{"bond": "C-H", "radicals_formed": "O=[N+]([O-])c1c[c]ccc1O + [H] (hydrogen atom)", "enthalpy_of_homolysis_kcal_per_mol": 114.5}
{"bond": "C-H", "radicals_formed": "O=[N+]([O-])c1[c]cccc1O + [H] (hydrogen atom)", "enthalpy_of_homolysis_kcal_per_mol": 115.1}
{"bond": "C-H", "radicals_formed": "O=[N+]([O-])c1ccc[c]c1O + [H] (hydrogen atom)", "enthalpy_of_homolysis_kcal_per_mol": 115.5}
{"bond": "C-O", "radicals_formed": "O=[N+]([O-])c1[c]cccc1 + [OH] (hydroxyl radical)", "enthalpy_of_homolysis_kcal_per_mol": 117.6}

**O=[N+]([O-])c1ccccc1[N+](=O)[O-]**

{"bond": "C-N", "radicals_formed": "O=[N+][O-] + O=[N+]([O-])c1[c]cccc1", "enthalpy_of_homolysis_kcal_per_mol": 64.9}
{"bond": "C-H", "radicals_formed": "O=[N+]([O-])c1c[c]ccc1[N+](=O)[O-] + [H] (hydrogen atom)", "enthalpy_of_homolysis_kcal_per_mol": 114.2}
{"bond": "C-H", "radicals_formed": "O=[N+]([O-])c1[c]cccc1[N+](=O)[O-] + [H] (hydrogen atom)", "enthalpy_of_homolysis_kcal_per_mol": 116.1}

**OCc1ccccc1-c1ccccc1**

{"bond": "C-O", "radicals_formed": "[OH] (hydroxyl radical) + [CH2]c1ccccc1-c1ccccc1", "enthalpy_of_homolysis_kcal_per_mol": 81.1}
{"bond": "C-H", "radicals_formed": "O[CH]c1ccccc1-c1ccccc1 + [H] (hydrogen atom)", "enthalpy_of_homolysis_kcal_per_mol": 82.7}
{"bond": "C-C", "radicals_formed": "[CH2]O + [c]1ccccc1-c1ccccc1", "enthalpy_of_homolysis_kcal_per_mol": 97.6}
{"bond": "O-H", "radicals_formed": "[O]Cc1ccccc1-c1ccccc1 + [H] (hydrogen atom)", "enthalpy_of_homolysis_kcal_per_mol": 105.1}
{"bond": "C-H", "radicals_formed": "OCc1ccccc1-c1[c]cccc1 + [H] (hydrogen atom)", "enthalpy_of_homolysis_kcal_per_mol": 112.3}
{"bond": "C-H", "radicals_formed": "OCc1[c]cccc1-c1ccccc1 + [H] (hydrogen atom)", "enthalpy_of_homolysis_kcal_per_mol": 112.5}
{"bond": "C-H", "radicals_formed": "OCc1ccccc1-c1c[c]ccc1 + [H] (hydrogen atom)", "enthalpy_of_homolysis_kcal_per_mol": 112.7}
{"bond": "C-H", "radicals_formed": "OCc1c[c]ccc1-c1ccccc1 + [H] (hydrogen atom)", "enthalpy_of_homolysis_kcal_per_mol": 112.8}
{"bond": "C-H", "radicals_formed": "OCc1cc[c]cc1-c1ccccc1 + [H] (hydrogen atom)", "enthalpy_of_homolysis_kcal_per_mol": 112.8}
{"bond": "C-H", "radicals_formed": "OCc1ccc[c]c1-c1ccccc1 + [H] (hydrogen atom)", "enthalpy_of_homolysis_kcal_per_mol": 112.9}
{"bond": "C-H", "radicals_formed": "OCc1ccccc1-c1cc[c]cc1 + [H] (hydrogen atom)", "enthalpy_of_homolysis_kcal_per_mol": 113.0}
{"bond": "C-C", "radicals_formed": "OCc1[c]cccc1 + [c]1ccccc1 (phenyl radical)", "enthalpy_of_homolysis_kcal_per_mol": 116.6}